**Tautomers, computed (gas phase, 298.15 K, from a machine-learned potential, ±0.02 eV)**

tautomer A: tautomer B, ΔH (A to B) (eV), ΔG (A to B) (eV), B at equilibrium (%)
C=C(O)c1cccc(C=CCCC)c1: CCCC=Cc1cccc(C(C)=O)c1, -0.541, -0.560, >99
O=[N+]([O-])c1ccc(C(S)=CCCl)cc1: O=[N+]([O-])c1ccc(C(=S)CCCl)cc1, -0.006, 0.030, 24
COCC(F)N=C(C)O: COCC(F)NC(C)=O, -0.539, -0.584, >99
C=C(O)NC(F)COC: COCC(F)NC(C)=O, -1.009, -1.054, >99
CCN=C(S)NBr: CCNC(=S)NBr, -0.577, -0.553, >99
CCNC(S)=NBr: CCNC(=S)NBr, -0.288, -0.278, >99
N#CCN=C(O)c1cccc(CO)c1: N#CCNC(=O)c1cccc(CO)c1, -0.566, -0.569, >99
C=C(O)OCC(C)C(=O)OC: COC(=O)C(C)COC(C)=O, -1.143, -1.159, >99
COC(O)=C(C)COC(C)=O: COC(=O)C(C)COC(C)=O, -1.196, -1.150, >99
C=C(O)OCC(C)=C(O)OC: COC(=O)C(C)COC(C)=O, -2.267, -2.303, >99
Nc1ccc(C2=C(O)NC2Cl)cc1: Nc1ccc(C2C(=O)NC2Cl)cc1, -1.149, -1.147, >99
Nc1ccc(C2C(O)=NC2Cl)cc1: Nc1ccc(C2C(=O)NC2Cl)cc1, -0.674, -0.687, >99
C=C(O)C1CCCC(=[N+]([O-])O)C1: CC(=O)C1CCCC([N+](=O)[O-])C1, -1.000, -1.002, >99
CC(O)=C1CCCC(=[N+]([O-])O)C1: CC(=O)C1CCCC([N+](=O)[O-])C1, -0.966, -0.991, >99
C=C(O)C1CCCC([N+](=O)[O-])C1: CC(=O)C1CCCC([N+](=O)[O-])C1, -0.484, -0.494, >99
CC(=O)C1CCCC(=[N+]([O-])O)C1: CC(=O)C1CCCC([N+](=O)[O-])C1, -0.517, -0.492, >99